Computed acidities (gas phase, 298.15 K, from a machine-learned potential, ±2 kJ/mol):

O=CCCC(=O)[N+](=O)[O-]:

ion formed: atom, deprotonation enthalpy (kJ/mol)
O=CC[CH-]C(=O)[N+](=O)[O-]: C, 1388

NC(O)(O)Cc1ccc([N+](=O)[O-])cc1:

NC([O-])(O)Cc1ccc([N+](=O)[O-])cc1: O, 1449
[NH-]C(O)(O)Cc1ccc([N+](=O)[O-])cc1: N, 1524

NCNc1cccc(Cl)c1:

NC[N-]c1cccc(Cl)c1: N, 1485
[NH-]CNc1cccc(Cl)c1: N, 1586

OCc1ccc(C(F)(F)F)o1:

[O-]Cc1ccc(C(F)(F)F)o1: O, 1514

NCCC=CCBr:

[NH-]CCC=CCBr: N, 1631